Computed conformers (gas phase, atoms numbered as in the SMILES, hydrogens last, ±0.4 kJ/mol):

CC#C[C@H](O)[C@H](O)C=O

conformer: shape, energy above the lowest (kJ/mol)
1: C3-C4-O5-H14 -176°; C3-C4-C6-O7 -177°; C4-C6-O7-H16 -131°; C4-C6-C8-O9 127°; hydrogen bond O7-H···O9 2.01 Å, 0.0
2: C3-C4-O5-H14 -69°; C3-C4-C6-O7 70°; C4-C6-O7-H16 -115°; C4-C6-C8-O9 121°; hydrogen bond O7-H···O9 2.06 Å, 3.5
3: C3-C4-O5-H14 56°; C3-C4-C6-O7 -166°; C4-C6-O7-H16 -117°; C4-C6-C8-O9 126°; hydrogen bond O7-H···O9 2.05 Å, 7.7
4: C3-C4-O5-H14 30°; C3-C4-C6-O7 -62°; C4-C6-O7-H16 -120°; C4-C6-C8-O9 121°; hydrogen bond O7-H···O9 2.01 Å, 8.8
5: C3-C4-O5-H14 -54°; C3-C4-C6-O7 -177°; C4-C6-O7-H16 -43°; C4-C6-C8-O9 10°; hydrogen bond O5-H···O9 2.16 Å; hydrogen bond O7-H···O5 2.28 Å, 10.3

CN[C@H]1[C@@]2(Cl)CS[C@](C#N)(NC)N[C@@]12C(=O)O

1: C1-N2-C3-C4 -158°; S7-C8-N11-C12 70°; N13-C14-C15-O16 -35°; C14-C15-O17-H30 176°, 0.0
2: C1-N2-C3-C4 105°; S7-C8-N11-C12 71°; N13-C14-C15-O16 -38°; C14-C15-O17-H30 177°, 2.2
3: C1-N2-C3-C4 -162°; S7-C8-N11-C12 64°; N13-C14-C15-O16 1°; C14-C15-O17-H30 -179°; hydrogen bond N13-H···N2 2.24 Å, 3.3
4: C1-N2-C3-C4 -157°; S7-C8-N11-C12 69°; N13-C14-C15-O16 -20°; C14-C15-O17-H30 179°, 4.0
5: C1-N2-C3-C4 -158°; S7-C8-N11-C12 67°; N13-C14-C15-O16 1°; C14-C15-O17-H30 18°; hydrogen bond N13-H···O16 2.06 Å, 16.0